Enthalpies of isomers, calculated (gas phase, 298.15 K)

C8H14O3 (±0.9 kJ/mol)

isomer                  ΔH relative to the lowest isomer listed (kJ/mol)
C=CO[C@@H](/C=C\CO)COC  0.0
C=CO[C@@H](/C=C/CO)COC  9.3

C7H17N5O (±2 kJ/mol)

isomer                              ΔH relative to the lowest isomer listed (kJ/mol)
CN(C)[C@@H]1C[C@](NN)(C(N)=O)CN1    0.0
NN[C@@H]1C[C@H](C=O)CN[C@@H]1C(N)N  40.4
NN[C@@]12CN[C@@H](NO)[C@@H]1CCCN2   166.9

C9H17NO2S (±1 kJ/mol)

isomer                                  ΔH relative to the lowest isomer listed (kJ/mol)
CS(=O)(=O)[C@@H]1CC[C@@H]2CCCN[C@H]21   0.0
CS(=O)(=O)[C@@H]1CC[C@H]2CCCN[C@H]21    3.6
CS(=O)(=O)[C@@H]1CC[C@H]2CCCN[C@@H]21   6.1
CS(=O)(=O)[C@@H]1CC[C@@H]2CCCN[C@@H]21  8.8

C6H9N (±0.7 kJ/mol)

isomer        ΔH relative to the lowest isomer listed (kJ/mol)
C=C/C=N/CC=C  0.0
C=C/C=N\CC=C  14.6